Reaction energies (calculated, gas phase, 298.15 K, machine-learned potential, ±0.6 kcal/mol)

reaction: ΔH (kcal/mol) | Gibbs energy of reaction (kcal/mol)
C#CCCCCCS + methane (C) → propyne (C#CC) + CCCCCS: 2.3 | 1.0